A distorted molecule: calculated positions (Å), displacements from the relaxed shape (Å), forces (eV/Å, ±0.009) and work on the way back, half of force times distance (eV); atoms in the order of the SMILES, hydrogens last

Fc1ccc([C@H](Cl)CCOc2ccccc2)cc1

atom	x (Å)	y (Å)	z (Å)	dx (Å)	dy (Å)	dz (Å)	Fx (eV/Å)	Fy (eV/Å)	Fz (eV/Å)	work (eV)
F1	1.597	-4.432	1.289	0.011	-0.096	-0.087	0.470	0.028	0.214	0.008
C2	1.482	-3.379	0.451	0.077	-0.003	-0.006	-0.922	-0.436	-0.468	0.033
C3	0.143	-2.895	0.385	-0.004	-0.068	0.084	3.339	4.761	-5.592	0.403
C4	-0.174	-1.803	-0.617	-0.147	0.032	0.042	12.880	-6.713	2.269	1.006
C5	0.999	-1.523	-1.475	-0.042	-0.119	-0.032	0.609	3.900	0.296	0.250
C6	0.931	-0.275	-2.434	0.102	-0.008	-0.031	-6.442	1.096	-0.627	0.323
Cl7	1.524	-0.609	-4.010	-0.019	0.025	0.003	1.019	-0.685	-1.625	0.021
C8	1.363	1.165	-2.079	-0.057	0.115	-0.173	6.406	-10.548	10.577	1.704
C9	0.863	1.431	-0.609	-0.026	0.013	-0.071	3.667	-3.569	0.986	0.106
O10	-0.422	1.460	-0.645	0.104	-0.011	-0.008	-8.780	0.104	0.884	0.461
C11	-1.314	1.609	0.558	-0.081	-0.014	0.039	1.508	-0.355	-5.259	0.161
C12	-2.675	1.599	0.372	-0.054	0.025	-0.015	-1.434	0.082	-1.510	-0.051
C13	-3.526	1.848	1.500	-0.100	0.137	-0.005	7.037	-0.666	-3.564	0.389
C14	-2.798	1.981	2.609	0.061	0.083	-0.156	-3.124	-0.158	8.352	0.753
C15	-1.461	1.855	2.918	0.019	-0.095	0.031	-1.588	1.109	-4.068	0.131
C16	-0.750	1.816	1.719	-0.095	0.002	-0.051	4.028	-0.050	4.943	0.317
C17	2.376	-1.853	-1.301	0.079	0.127	-0.044	-14.237	-8.738	12.319	1.388
C18	2.586	-3.033	-0.339	0.098	-0.061	-0.033	-5.012	5.046	-1.874	0.369
H19	-0.608	-3.180	0.955	0.063	-0.008	0.040	-2.932	-1.780	2.857	0.028
H20	-1.020	-1.480	-0.788	-0.018	-0.095	0.002	-8.098	3.295	-1.546	0.085
H21	-0.322	-0.092	-2.680	-0.088	0.050	-0.097	3.191	-0.725	0.868	0.201
H22	2.554	0.961	-1.784	0.048	0.001	0.066	-2.523	1.420	-1.565	0.111
H23	1.079	1.887	-2.554	-0.106	0.051	0.070	-2.605	7.472	-6.265	-0.109
H24	1.222	0.699	0.228	0.042	0.032	0.028	-0.061	0.192	-1.750	0.023
H25	1.216	2.280	-0.208	-0.065	-0.109	0.016	1.857	3.705	0.806	0.256
H26	-3.041	1.443	-0.682	0.002	0.013	-0.085	0.228	0.121	1.359	0.057
H27	-4.466	1.682	1.352	0.035	0.010	-0.043	-5.568	-0.251	-0.093	0.097
H28	-3.401	2.039	3.660	0.087	0.036	0.023	0.817	0.133	-2.571	-0.008
H29	-1.141	2.115	3.874	-0.114	0.018	0.017	0.910	-0.068	1.166	0.043
H30	0.323	1.879	1.882	-0.093	0.017	-0.008	0.094	-0.112	-0.772	0.002
H31	3.036	-1.656	-1.811	-0.091	0.008	0.063	11.745	4.216	-9.477	0.816
H32	3.517	-3.357	-0.233	0.066	0.080	-0.078	3.520	-1.823	0.731	-0.015

Sum of the work: 9.358 eV. Energy above the relaxed shape: 9.037 eV